Conformers, computed (gas phase, atoms numbered as in the SMILES, hydrogens last, machine-learned potential, ±0.1 kcal/mol)

COc1ccc(COC[N+](=O)[O-])cc1:

conformer: shape | energy above the lowest (kcal/mol)
1: C1-O2-C3-C4 1°; C5-C6-C7-O8 -113°; C6-C7-O8-C9 56°; C7-O8-C9-N10 76°; O8-C9-N10-O11 -179° | 0.00
2: C1-O2-C3-C4 -179°; C5-C6-C7-O8 -111°; C6-C7-O8-C9 52°; C7-O8-C9-N10 75°; O8-C9-N10-O11 -3° | 0.29
3: C1-O2-C3-C4 -179°; C5-C6-C7-O8 71°; C6-C7-O8-C9 -169°; C7-O8-C9-N10 80°; O8-C9-N10-O11 -180° | 1.06
4: C1-O2-C3-C4 3°; C5-C6-C7-O8 -99°; C6-C7-O8-C9 65°; C7-O8-C9-N10 -88°; O8-C9-N10-O11 161° | 1.72

C=C/C=C(/C(=O)c1ccco1)[C@H]1CO1:

1: C1-C2-C3-C4 -177°; C3-C4-C5-O6 -156°; C4-C5-C7-C8 -167°; C3-C4-C12-C13 -108° | 0.00
2: C1-C2-C3-C4 -179°; C3-C4-C5-O6 161°; C4-C5-C7-C8 167°; C3-C4-C12-C13 -89° | 0.30
3: C1-C2-C3-C4 -178°; C3-C4-C5-O6 22°; C4-C5-C7-C8 -172°; C3-C4-C12-C13 -114° | 0.53
4: C1-C2-C3-C4 178°; C3-C4-C5-O6 -28°; C4-C5-C7-C8 170°; C3-C4-C12-C13 68° | 0.63
5: C1-C2-C3-C4 179°; C3-C4-C5-O6 -24°; C4-C5-C7-C8 170°; C3-C4-C12-C13 -66° | 1.48

CN(C)c1nnc(NC(=O)n2ncnn2)o1:

1: C1-N2-C4-N5 11°; N6-C7-N8-C9 -176°; C7-N8-C9-O10 -1°; N8-C9-N11-N12 -180° | 0.00
2: C1-N2-C4-N5 11°; N6-C7-N8-C9 -178°; C7-N8-C9-O10 -1°; N8-C9-N11-N12 0° | 0.03
3: C1-N2-C4-N5 -149°; N6-C7-N8-C9 2°; C7-N8-C9-O10 1°; N8-C9-N11-N12 179° | 2.33
4: C1-N2-C4-N5 10°; N6-C7-N8-C9 -2°; C7-N8-C9-O10 0°; N8-C9-N11-N12 0° | 2.73
5: C1-N2-C4-N5 11°; N6-C7-N8-C9 -144°; C7-N8-C9-O10 -163°; N8-C9-N11-N12 36° | 4.81

NC[C@H](Cl)OC(F)(F)F:

1: H10-N1-C2-C3 -58°; N1-C2-C3-Cl4 -177°; C2-C3-O5-C6 -146°; C3-O5-C6-F7 -57° | 0.00
2: H10-N1-C2-C3 57°; N1-C2-C3-Cl4 63°; C2-C3-O5-C6 -147°; C3-O5-C6-F7 -179° | 0.04
3: H10-N1-C2-C3 -74°; N1-C2-C3-Cl4 -175°; C2-C3-O5-C6 -148°; C3-O5-C6-F7 -179° | 0.23
4: H10-N1-C2-C3 -169°; N1-C2-C3-Cl4 -64°; C2-C3-O5-C6 -145°; C3-O5-C6-F7 -57° | 0.49

C[C@H](c1cccc2ccc(F)cc12)N1CCC[C@H]1[Si](C)(C)C:

1: C1-C2-C3-C4 -11°; C1-C2-N14-C15 72°; C17-C18-Si19-C20 73° | 0.00
2: C1-C2-C3-C4 -15°; C1-C2-N14-C15 71°; C17-C18-Si19-C20 54° | 0.60
3: C1-C2-C3-C4 111°; C1-C2-N14-C15 -48°; C17-C18-Si19-C20 71° | 1.04
4: C1-C2-C3-C4 -109°; C1-C2-N14-C15 30°; C17-C18-Si19-C20 52° | 1.53
5: C1-C2-C3-C4 -74°; C1-C2-N14-C15 -57°; C17-C18-Si19-C20 180° | 1.78

OCCOc1cccc(Br)c1:

1: H12-O1-C2-C3 57°; O1-C2-C3-O4 -63°; C2-C3-O4-C5 178°; C3-O4-C5-C6 -180° | 0.00
2: H12-O1-C2-C3 57°; O1-C2-C3-O4 -64°; C2-C3-O4-C5 177°; C3-O4-C5-C6 2° | 0.14
3: H12-O1-C2-C3 -56°; O1-C2-C3-O4 61°; C2-C3-O4-C5 83°; C3-O4-C5-C6 179° | 1.53
4: H12-O1-C2-C3 53°; O1-C2-C3-O4 -60°; C2-C3-O4-C5 -81°; C3-O4-C5-C6 -1° | 1.72
5: H12-O1-C2-C3 -180°; O1-C2-C3-O4 -180°; C2-C3-O4-C5 -180°; C3-O4-C5-C6 -180° | 2.08